Computed bonds broken and formed (gas phase, 298.15 K, bond dissociation enthalpies in kcal/mol, ±0.5 kcal/mol):

CC(=O)c1cocc1C(C)=O + Cl (hydrogen chloride) → CC(=O)c1cocc1Cl + CC=O (acetaldehyde)
Broken: C-C in CC(=O)c1cocc1C(C)=O 102.4, Cl-H in Cl (hydrogen chloride) 103.0
Formed: C-Cl in CC(=O)c1cocc1Cl 99.6, C-H in CC=O (acetaldehyde) 89.1
ΔH = 205.4 - 188.7 = 16.7 kcal/mol

[O-][N+]#Cc1ccc(Cl)cc1 + C (methane) → Cc1ccc(C#[N+][O-])cc1 + Cl (hydrogen chloride)
Broken: C-Cl in [O-][N+]#Cc1ccc(Cl)cc1 96.7, C-H in C (methane) 104.7
Formed: C-C in Cc1ccc(C#[N+][O-])cc1 104.2, Cl-H in Cl (hydrogen chloride) 103.0
ΔH = 201.4 - 207.2 = -5.8 kcal/mol

Oc1cnc(O)cn1 + CCl (chloromethane) → CO (methanol) + Oc1cnc(Cl)cn1
Broken: O-C in Oc1cnc(O)cn1 113.7, C-Cl in CCl (chloromethane) 83.6
Formed: O-C in CO (methanol) 91.8, C-Cl in Oc1cnc(Cl)cn1 93.3
ΔH = 197.3 - 185.1 = 12.2 kcal/mol